Computed geometry and vibrations (gas phase, Å, at the energy minimum)

C1CSCN[C@H]2OCS[C@H]2C1, C7H13NOS2:

Frequencies (harmonic, cm-1): 48, 110, 167, 194, 202, 239, 273, 309, 322, 350, 430, 455, 508, 565, 645, 677, 684, 746, 768, 808, 823, 826, 906, 937, 959, 972, 1006, 1048, 1063, 1116, 1126, 1135, 1172, 1178, 1198, 1237, 1250, 1280, 1282, 1310, 1328, 1336, 1345, 1367, 1386, 1403, 1408, 1454, 1474, 1481, 1484, 1495, 1519, 2920, 2981, 3019, 3034, 3048, 3057, 3067, 3092, 3096, 3107, 3117, 3141, 3540
Zero-point energy: 5.519 eV
Entropy at 298.15 K (vibrations below 60 cm^-1 counted as 60): 420.8 J/(mol K)
Rotational constants (GHz): 1.505, 0.622, 0.510

24
C7H13NOS2
H -1.7992 -1.2372 1.7830
H 2.2991 -2.0124 -0.6877
H -0.7492 -3.3332 0.9297
S 1.0467 -1.8656 1.3546
C 1.9629 -1.1941 -0.0535
O 0.6214 1.8409 -1.3213
H -2.5420 0.4448 0.1374
N 1.1580 -0.3105 -0.8625
H 1.6127 1.3219 0.4088
C 0.1733 3.0608 -0.8007
C -0.4865 -2.3595 0.5182
C -1.6508 -1.3950 0.7115
H -2.5500 -1.8999 0.3474
C 0.8086 0.9438 -0.2453
H 2.8422 -0.7157 0.3962
H 1.6229 -0.1111 -1.7386
S -1.0437 2.6618 0.5071
H 1.0000 3.6264 -0.3668
H -0.2564 -2.4900 -0.5385
H -1.4157 -0.1623 -1.0578
C -0.5050 0.9161 0.5630
H -0.2810 0.6818 1.6012
H -0.2966 3.6244 -1.6002
C -1.5717 -0.0362 0.0148

C1CSCN[C@H]2OCS[C@@H]2C1, C7H13NOS2:

Frequencies (harmonic, cm-1): 49, 80, 159, 191, 220, 256, 271, 314, 331, 356, 424, 477, 489, 535, 618, 645, 694, 723, 754, 786, 794, 864, 907, 910, 958, 985, 1012, 1040, 1068, 1104, 1128, 1132, 1159, 1183, 1207, 1242, 1248, 1272, 1283, 1311, 1323, 1333, 1341, 1350, 1388, 1399, 1405, 1459, 1469, 1483, 1495, 1508, 1520, 3000, 3019, 3023, 3026, 3044, 3059, 3072, 3086, 3092, 3100, 3127, 3143, 3548
Zero-point energy: 5.517 eV
Entropy at 298.15 K (vibrations below 60 cm^-1 counted as 60): 423.5 J/(mol K)
Rotational constants (GHz): 1.426, 0.625, 0.494

24
C7H13NOS2
C -0.5486 -0.8716 2.8775
H 1.6455 1.1990 -2.7265
S -0.6444 0.7828 -2.4379
C 1.3617 -0.9056 0.0485
H 1.8159 -0.2046 0.7558
H 1.3390 -1.2563 -2.0708
C -1.5739 1.5349 -1.0488
H 0.4428 -0.5069 3.1588
H 1.1568 1.6346 -1.1033
O -1.2812 0.1036 2.1945
H -1.1041 -1.1683 3.7616
H -2.4980 1.8769 -1.5096
H -0.0313 1.0464 0.8623
S -0.3979 -2.2644 1.7313
H -1.0116 2.4107 -0.7253
C -0.1230 -1.0704 0.3895
C 1.6655 -0.4719 -1.3844
H 1.8570 -1.8625 0.2099
H -0.6604 -1.4405 -0.4823
H -2.5447 -0.0099 -0.1221
H 2.7525 -0.4098 -1.4810
C 1.0792 0.8541 -1.8627
N -1.8992 0.7373 0.0943
C -0.7978 0.2623 0.8706

C1CSCO[C@H](OCN2CCCO2)C1, C9H17NO3S:

Frequencies (harmonic, cm-1): 33, 50, 71, 106, 136, 159, 180, 219, 248, 264, 280, 329, 356, 399, 424, 466, 532, 565, 653, 699, 718, 736, 758, 780, 799, 830, 856, 909, 915, 932, 941, 954, 965, 994, 1017, 1031, 1042, 1048, 1088, 1101, 1112, 1161, 1166, 1193, 1198, 1236, 1237, 1263, 1286, 1298, 1301, 1318, 1328, 1338, 1349, 1360, 1379, 1382, 1390, 1401, 1421, 1443, 1466, 1472, 1483, 1492, 1494, 1504, 1508, 1527, 3017, 3025, 3032, 3039, 3047, 3048, 3057, 3072, 3083, 3090, 3097, 3108, 3111, 3113, 3127, 3128, 3144
Zero-point energy: 7.280 eV
Entropy at 298.15 K (vibrations below 60 cm^-1 counted as 60): 482.3 J/(mol K)
Rotational constants (GHz): 1.003, 0.443, 0.422

31
C9H17NO3S
O -3.0642 -1.0580 0.5291
H 2.9932 0.5354 2.0007
N -2.0459 -1.0985 1.5273
C 2.2883 0.3059 -1.5691
H 3.1164 1.0141 -1.6417
S 2.4558 -0.5775 -0.0020
H -0.3349 -1.8124 -0.8390
H -0.7135 0.1073 2.4809
C -2.4646 -1.3936 -0.7365
H 0.9766 1.4832 -2.7532
O 1.2155 1.3192 1.5687
C 2.4564 0.8415 1.1068
C 0.6296 2.0906 -0.7365
C -1.1841 -2.2065 1.1193
H 2.4360 -0.4482 -2.3420
H -0.1777 -2.0448 1.5003
H 3.0203 1.6372 0.6129
H -1.5914 -3.1206 1.5454
H -2.1534 0.9276 1.8024
C -1.2358 -2.2471 -0.4149
C 0.1869 1.6039 0.6386
C 0.9565 1.0117 -1.7674
H -3.2293 -1.9293 -1.2945
H -0.2044 2.6778 -1.1220
C -1.3928 0.1647 1.6301
H -1.3420 -3.2671 -0.7768
O -0.6495 0.5002 0.4529
H 0.1503 0.2796 -1.7769
H -2.1901 -0.4819 -1.2662
H 1.4650 2.7838 -0.6129
H -0.3733 2.4020 1.1362